**Conformers, calculated (gas phase, atoms numbered as in the SMILES, hydrogens last, ±0.4 kJ/mol)**

N#Cc1ccc(-c2ccco2)o1:

conformer: shape; ΔE (kJ/mol)
1: C5-C6-C7-C8 -179°; 0.00
2: C5-C6-C7-C8 0°; 7.51

Nc1ccc(CO/C=C\CCO)cc1:

conformer: shape | ΔE (kJ/mol)
1: H15-N1-C2-C3 -26°; C4-C5-C6-O7 125°; C5-C6-O7-C8 -63°; C6-O7-C8-C9 177°; C8-C9-C10-C11 -78° | 0.00
2: H15-N1-C2-C3 -157°; C4-C5-C6-O7 -73°; C5-C6-O7-C8 -75°; C6-O7-C8-C9 142°; C8-C9-C10-C11 -19° | 0.18
3: H15-N1-C2-C3 -156°; C4-C5-C6-O7 133°; C5-C6-O7-C8 -67°; C6-O7-C8-C9 167°; C8-C9-C10-C11 81° | 1.43
4: H15-N1-C2-C3 25°; C4-C5-C6-O7 -134°; C5-C6-O7-C8 67°; C6-O7-C8-C9 -170°; C8-C9-C10-C11 9° | 1.97
5: H15-N1-C2-C3 27°; C4-C5-C6-O7 -77°; C5-C6-O7-C8 -177°; C6-O7-C8-C9 -167°; C8-C9-C10-C11 -82° | 3.69

CN(C)COC(=O)[C@H](O)N(C)C:

1: C1-N2-C4-O5 -72°; N2-C4-O5-C6 97°; C4-O5-C6-O7 -2°; O5-C6-C8-O9 -141°; C6-C8-O9-H22 -45° | 0.00
2: C1-N2-C4-O5 65°; N2-C4-O5-C6 171°; C4-O5-C6-O7 2°; O5-C6-C8-O9 -142°; C6-C8-O9-H22 -45° | 0.63
3: C1-N2-C4-O5 -61°; N2-C4-O5-C6 -98°; C4-O5-C6-O7 2°; O5-C6-C8-O9 29°; C6-C8-O9-H22 -33° | 0.92
4: C1-N2-C4-O5 167°; N2-C4-O5-C6 180°; C4-O5-C6-O7 3°; O5-C6-C8-O9 -169°; C6-C8-O9-H22 -13°; hydrogen bond O9-H···O7 2.05 Å | 3.75